Calculated electron affinities of radicals (isolated molecules, 298.15 K, from a machine-learned potential, ±0.5 kcal/mol):

radical	anion	electron affinity (kcal/mol)
CN(C)[CH]C(=O)OCN	CN(C)[CH-]C(=O)OCN	26.3
N[CH]C(=O)c1cccc(C(F)(F)F)c1	N[CH-]C(=O)c1cccc(C(F)(F)F)c1	38.3
[NH]CC(=O)c1cccc(C(F)(F)F)c1	[NH-]CC(=O)c1cccc(C(F)(F)F)c1	41.9
[NH]c1ccc(-c2cc(C3CCC3)no2)cc1	[NH-]c1ccc(-c2cc(C3CCC3)no2)cc1	50.4
[CH2]C(=O)CC(=O)OCN	[CH2-]C(=O)CC(=O)OCN	54.6
C=CC([N]C=Cc1ccc(Cl)cc1)[N+](=O)[O-]	C=CC([N-]C=Cc1ccc(Cl)cc1)[N+](=O)[O-]	58.2
[CH2]C(=O)c1ccnc(Cl)c1	[CH2-]C(=O)c1ccnc(Cl)c1	59.4
CC(=O)[CH]C(=O)OCN	CC(=O)[CH-]C(=O)OCN	64.5
Cc1cc(N(C)C2(Br)CC(Br)C([S])(CN)S2)cc(S(N)(=O)=O)c1	Cc1cc(N(C)C2(Br)CC(Br)C([S-])(CN)S2)cc(S(N)(=O)=O)c1	75.4
[O]P(=O)(O)OC=CC1CO1	O=P([O-])(O)OC=CC1CO1	107.8